Electron affinities of radicals, computed (gas phase, 298.15 K, ±2 kJ/mol)

radical             anion                electron affinity (kJ/mol)
[NH]C(=O)COC(=O)CS  [NH-]C(=O)COC(=O)CS  315
NC(=O)[CH]OC(=O)CS  NC(=O)[CH-]OC(=O)CS  177
NC(=O)COC(=O)[CH]S  NC(=O)COC(=O)[CH-]S  216
NC(=O)COC(=O)C[S]   NC(=O)COC(=O)C[S-]   296
[NH]CC(=O)OCBr      [NH-]CC(=O)OCBr      151
N[CH]C(=O)OCBr      N[CH-]C(=O)OCBr      151
[NH]CC(=O)OCC(=O)O  [NH-]CC(=O)OCC(=O)O  134
N[CH]C(=O)OCC(=O)O  N[CH-]C(=O)OCC(=O)O  196
NCC(=O)O[CH]C(=O)O  NCC(=O)O[CH-]C(=O)O  196
NCC(=O)OCC([O])=O   NCC(=O)OCC(=O)[O-]   384